Calculated tautomers (gas phase, 298.15 K, from a machine-learned potential, ±0.5 kcal/mol)

{"tautomer_a": "OC=CCBr", "tautomer_b": "O=CCCBr", "delta_h_a_to_b_kcal_per_mol": -7.3, "delta_g_a_to_b_kcal_per_mol": -7.6, "b_at_equilibrium": ">99"}
{"tautomer_a": "OC=CCC(F)(F)F", "tautomer_b": "O=CCCC(F)(F)F", "delta_h_a_to_b_kcal_per_mol": -8.9, "delta_g_a_to_b_kcal_per_mol": -8.9, "b_at_equilibrium": ">99"}
{"tautomer_a": "OC=CCCCl", "tautomer_b": "O=CCCCCl", "delta_h_a_to_b_kcal_per_mol": -8.7, "delta_g_a_to_b_kcal_per_mol": -9.0, "b_at_equilibrium": ">99"}
{"tautomer_a": "C#CC(C=CO)C=C(N)O", "tautomer_b": "C#CC(CC=O)CC(N)=O", "delta_h_a_to_b_kcal_per_mol": -33.0, "delta_g_a_to_b_kcal_per_mol": -32.6, "b_at_equilibrium": ">99"}
{"tautomer_a": "C#CC(CC=O)CC(=N)O", "tautomer_b": "C#CC(CC=O)CC(N)=O", "delta_h_a_to_b_kcal_per_mol": -13.1, "delta_g_a_to_b_kcal_per_mol": -12.7, "b_at_equilibrium": ">99"}
{"tautomer_a": "C#CC(C=C(N)O)CC=O", "tautomer_b": "C#CC(CC=O)CC(N)=O", "delta_h_a_to_b_kcal_per_mol": -21.7, "delta_g_a_to_b_kcal_per_mol": -21.8, "b_at_equilibrium": ">99"}
{"tautomer_a": "C#CC(C=CO)CC(=N)O", "tautomer_b": "C#CC(CC=O)CC(N)=O", "delta_h_a_to_b_kcal_per_mol": -18.4, "delta_g_a_to_b_kcal_per_mol": -19.2, "b_at_equilibrium": ">99"}
{"tautomer_a": "C#CCC(C)C=CO", "tautomer_b": "C#CCC(C)CC=O", "delta_h_a_to_b_kcal_per_mol": -8.4, "delta_g_a_to_b_kcal_per_mol": -8.6, "b_at_equilibrium": ">99"}
{"tautomer_a": "C#CCC(C=CO)C(C)=O", "tautomer_b": "C#CCC(CC=O)C(C)=O", "delta_h_a_to_b_kcal_per_mol": -10.1, "delta_g_a_to_b_kcal_per_mol": -9.8, "b_at_equilibrium": ">99"}
{"tautomer_a": "C#CCC(CC=O)C(=C)O", "tautomer_b": "C#CCC(CC=O)C(C)=O", "delta_h_a_to_b_kcal_per_mol": -12.1, "delta_g_a_to_b_kcal_per_mol": -13.3, "b_at_equilibrium": ">99"}
{"tautomer_a": "C#CCC(CC=O)=C(C)O", "tautomer_b": "C#CCC(CC=O)C(C)=O", "delta_h_a_to_b_kcal_per_mol": -10.5, "delta_g_a_to_b_kcal_per_mol": -11.1, "b_at_equilibrium": ">99"}
{"tautomer_a": "C#CCC(C=CO)=C(C)O", "tautomer_b": "C#CCC(CC=O)C(C)=O", "delta_h_a_to_b_kcal_per_mol": -16.7, "delta_g_a_to_b_kcal_per_mol": -17.6, "b_at_equilibrium": ">99"}
{"tautomer_a": "C#CCC(C=CO)C(F)F", "tautomer_b": "C#CCC(CC=O)C(F)F", "delta_h_a_to_b_kcal_per_mol": -8.4, "delta_g_a_to_b_kcal_per_mol": -8.7, "b_at_equilibrium": ">99"}
{"tautomer_a": "C#CCC(C=[N+]([O-])O)CC=O", "tautomer_b": "C#CCC(CC=O)C[N+](=O)[O-]", "delta_h_a_to_b_kcal_per_mol": -11.1, "delta_g_a_to_b_kcal_per_mol": -11.0, "b_at_equilibrium": ">99"}
{"tautomer_a": "C#CCC(C=CO)C=[N+]([O-])O", "tautomer_b": "C#CCC(CC=O)C[N+](=O)[O-]", "delta_h_a_to_b_kcal_per_mol": -21.2, "delta_g_a_to_b_kcal_per_mol": -21.0, "b_at_equilibrium": ">99"}
{"tautomer_a": "C#CCC(C=CO)C[N+](=O)[O-]", "tautomer_b": "C#CCC(CC=O)C[N+](=O)[O-]", "delta_h_a_to_b_kcal_per_mol": -8.6, "delta_g_a_to_b_kcal_per_mol": -8.3, "b_at_equilibrium": ">99"}